## Isomers of C12H12ClNO, calculated (gas phase, 298.15 K, ±1 kJ/mol)

isomer                            relative enthalpy (kJ/mol)
C=C[C@@H](N/C=C\C=O)c1ccc(Cl)cc1  0
C=C[C@@H](N/C=C/C=O)c1ccc(Cl)cc1  13